**Bonds broken and formed, computed (gas phase, 298.15 K, bond dissociation enthalpies in kcal/mol, from a machine-learned potential, ±0.5 kcal/mol)**

CC(=O)OC(=O)CP(C)C + BrBr (bromine) -> CC(=O)OBr + CP(C)CC(=O)Br
Broken: O-C in CC(=O)OC(=O)CP(C)C 90.0, Br-Br in BrBr (bromine) 46.0
Formed: O-Br in CC(=O)OBr 42.5, C-Br in CP(C)CC(=O)Br 69.5
ΔH = 136.0 - 112.0 = 24.0 kcal/mol